Bond dissociation enthalpies, computed (gas phase, 298.15 K, machine-learned potential, ±2 kJ/mol)

**CCc1cc(CC)on1**

bond	radicals formed	bond dissociation enthalpy (kJ/mol)
C-H	CCc1[c]c(CC)on1 + hydrogen atom, [H]	505
C-C	CCc1c[c]on1 + ethyl radical, [CH2]C	464
C-C	ethyl radical, [CH2]C + CCc1c[c]no1	453
C-H	[CH2]Cc1cc(CC)no1 + hydrogen atom, [H]	429
C-H	[CH2]Cc1cc(CC)on1 + hydrogen atom, [H]	426
C-H	C[CH]c1cc(CC)on1 + hydrogen atom, [H]	377
C-H	C[CH]c1cc(CC)no1 + hydrogen atom, [H]	364
C-C	methyl radical, [CH3] + [CH2]c1cc(CC)on1	339
C-C	[CH2]c1cc(CC)no1 + methyl radical, [CH3]	326

**CCc1cc(CN)no1**

bond	radicals formed	bond dissociation enthalpy (kJ/mol)
C-H	CCc1[c]c(CN)no1 + hydrogen atom, [H]	506
C-C	ethyl radical, [CH2]C + NCc1c[c]on1	464
C-H	[CH2]Cc1cc(CN)no1 + hydrogen atom, [H]	428
C-C	CCc1c[c]no1 + [CH2]N	422
N-H	CCc1cc(C[NH])no1 + hydrogen atom, [H]	421
C-H	C[CH]c1cc(CN)no1 + hydrogen atom, [H]	363
C-H	CCc1cc([CH]N)no1 + hydrogen atom, [H]	349
C-C	methyl radical, [CH3] + [CH2]c1cc(CN)no1	325
C-N	[CH2]c1cc(CC)on1 + amino radical, [NH2]	318

**CCc1cc(Cl)no1**

bond	radicals formed	bond dissociation enthalpy (kJ/mol)
C-H	CCc1[c]c(Cl)no1 + hydrogen atom, [H]	512
C-C	ethyl radical, [CH2]C + Clc1c[c]on1	468
C-H	[CH2]Cc1cc(Cl)no1 + hydrogen atom, [H]	429
C-Cl	CCc1c[c]no1 + chlorine atom, [Cl]	409
C-H	C[CH]c1cc(Cl)no1 + hydrogen atom, [H]	364
C-C	methyl radical, [CH3] + [CH2]c1cc(Cl)no1	327

**CCc1cc(SC)no1**

bond	radicals formed	bond dissociation enthalpy (kJ/mol)
C-H	CCc1[c]c(SC)no1 + hydrogen atom, [H]	509
C-C	ethyl radical, [CH2]C + CSc1c[c]on1	465
C-H	[CH2]Cc1cc(SC)no1 + hydrogen atom, [H]	427
C-H	[CH2]Sc1cc(CC)on1 + hydrogen atom, [H]	401
C-S	CCc1c[c]no1 + C[S]	382
C-H	C[CH]c1cc(SC)no1 + hydrogen atom, [H]	366
C-C	methyl radical, [CH3] + [CH2]c1cc(SC)no1	327
C-S	CCc1cc([S])no1 + methyl radical, [CH3]	302

**CCc1ccno1**

bond	radicals formed	bond dissociation enthalpy (kJ/mol)
C-H	CCc1[c]cno1 + hydrogen atom, [H]	507
C-H	CCc1c[c]no1 + hydrogen atom, [H]	487
C-C	ethyl radical, [CH2]C + [c]1ccno1	466
C-H	[CH2]Cc1ccno1 + hydrogen atom, [H]	429
C-H	C[CH]c1ccno1 + hydrogen atom, [H]	363
C-C	methyl radical, [CH3] + [CH2]c1ccno1	325

**CCc1ccon1**

bond	radicals formed	bond dissociation enthalpy (kJ/mol)
C-H	CCc1[c]con1 + hydrogen atom, [H]	506
C-H	CCc1c[c]on1 + hydrogen atom, [H]	494
C-C	ethyl radical, [CH2]C + [c]1ccon1	455
C-H	[CH2]Cc1ccon1 + hydrogen atom, [H]	426
C-H	C[CH]c1ccon1 + hydrogen atom, [H]	377
C-C	methyl radical, [CH3] + [CH2]c1ccon1	339

**CN(C)c1cc(F)on1**

bond	radicals formed	bond dissociation enthalpy (kJ/mol)
C-F	CN(C)c1c[c]on1 + fluorine atom, [F]	541
C-H	CN(C)c1[c]c(F)on1 + hydrogen atom, [H]	510
C-N	C[N]C + Fc1c[c]no1	432
C-H	[CH2]N(C)c1cc(F)on1 + hydrogen atom, [H]	386
C-N	methyl radical, [CH3] + C[N]c1cc(F)on1	318

**CN(C)c1cc(S)no1**

bond	radicals formed	bond dissociation enthalpy (kJ/mol)
C-H	CN(C)c1[c]c(S)no1 + hydrogen atom, [H]	510
C-N	C[N]C + Sc1c[c]on1	444
C-H	[CH2]N(C)c1cc(S)no1 + hydrogen atom, [H]	389
C-S	CN(C)c1c[c]no1 + sulfanyl radical, [SH]	382
S-H	CN(C)c1cc([S])no1 + hydrogen atom, [H]	351
C-N	methyl radical, [CH3] + C[N]c1cc(S)no1	290